## Proton affinities, computed (isolated molecules, 298.15 K, machine-learned potential, ±0.5 kcal/mol)

### C#CCC(=O)NCCC

| ion formed | atom | proton affinity (kcal/mol) |
| --- | --- | --- |
| C#CCC(=[OH+])NCCC | O | 213.6 |

### C#CCC(=O)NCCCO

| ion formed | atom | proton affinity (kcal/mol) |
| --- | --- | --- |
| C#CCC(=[OH+])NCCCO | O | 217.9 |

### C#CCC(=O)NCCN

| ion formed | atom | proton affinity (kcal/mol) |
| --- | --- | --- |
| C#CCC(=O)NCC[NH3+] | N | 231.4 |
| C#CCC(=[OH+])NCCN | O | 219.2 |

### C#CCC(=O)NCCl

| ion formed | atom | proton affinity (kcal/mol) |
| --- | --- | --- |
| C#CCC(=[OH+])NCCl | O | 203.8 |

### C#CCC(=O)NCN

| ion formed | atom | proton affinity (kcal/mol) |
| --- | --- | --- |
| C#CCC(=O)NC[NH3+] | N | 219.7 |
| C#CCC(=[OH+])NCN | O | 219.0 |

### C#CCC(=O)NCN(C)C

| ion formed | atom | proton affinity (kcal/mol) |
| --- | --- | --- |
| C#CCC(=O)NC[NH+](C)C | N | 232.0 |

### C#CCC(=O)NCS

| ion formed | atom | proton affinity (kcal/mol) |
| --- | --- | --- |
| C#CCC(=[OH+])NCS | O | 207.7 |

### C#CCC(=O)NCS(C)(=O)=O

| ion formed | atom | proton affinity (kcal/mol) |
| --- | --- | --- |
| C#CCC(=[OH+])NCS(C)(=O)=O | O | 209.0 |

### C#CCCC(=O)NC

| ion formed | atom | proton affinity (kcal/mol) |
| --- | --- | --- |
| C#CCCC(=[OH+])NC | O | 218.8 |

### C#CCCC(=O)NCB(O)O

| ion formed | atom | proton affinity (kcal/mol) |
| --- | --- | --- |
| C#CCCC(=[OH+])NCB(O)O | O | 220.7 |

### C#CCCC(=O)NCC(C)C

| ion formed | atom | proton affinity (kcal/mol) |
| --- | --- | --- |
| C#CCCC(=[OH+])NCC(C)C | O | 220.5 |

### C#CCCC(=O)NCN

| ion formed | atom | proton affinity (kcal/mol) |
| --- | --- | --- |
| C#CCCC(=[OH+])NCN | O | 223.3 |
| C#CCCC(=O)NC[NH3+] | N | 223.3 |